Enthalpies of isomers of C13H23NO3S, computed (isolated molecules, 298.15 K, ±0.3 kcal/mol)

isomer,ΔH relative to the lowest isomer listed (kcal/mol)
CS(=O)(=O)[C@@H]1OCC[C@H]1/N=C/C1CCCCCC1,0.0
CS(=O)(=O)[C@@H]1OCC[C@H]1/N=C\C1CCCCCC1,1.6
CS(=O)(=O)[C@@H]1OCC[C@@H]1/N=C/C1CCCCCC1,2.5
CS(=O)(=O)[C@@H]1OCC[C@@H]1/N=C\C1CCCCCC1,6.0